Conformers, computed (gas phase, atoms numbered as in the SMILES, hydrogens last, machine-learned potential, ±0.1 kcal/mol)

**COS(=O)(=O)OCC#N**

conformer: shape | relative energy (kcal/mol)
1: C1-O2-S3-O4 -39°; O2-S3-O6-C7 67°; S3-O6-C7-C8 -90° | 0.00
2: C1-O2-S3-O4 173°; O2-S3-O6-C7 -74°; S3-O6-C7-C8 167° | 1.31
3: C1-O2-S3-O4 -41°; O2-S3-O6-C7 -130°; S3-O6-C7-C8 89° | 2.23
4: C1-O2-S3-O4 175°; O2-S3-O6-C7 175°; S3-O6-C7-C8 -174° | 2.48
5: C1-O2-S3-O4 56°; O2-S3-O6-C7 -78°; S3-O6-C7-C8 82° | 2.54

**COS(=O)(=O)OCC(C)(C)C**

1: C1-O2-S3-O4 -41°; O2-S3-O6-C7 71°; S3-O6-C7-C8 -171°; O6-C7-C8-C9 -61° | 0.00
2: C1-O2-S3-O4 41°; O2-S3-O6-C7 -70°; S3-O6-C7-C8 -179°; O6-C7-C8-C9 62° | 0.03
3: C1-O2-S3-O4 61°; O2-S3-O6-C7 -74°; S3-O6-C7-C8 176°; O6-C7-C8-C9 60° | 1.39
4: C1-O2-S3-O4 61°; O2-S3-O6-C7 -70°; S3-O6-C7-C8 -159°; O6-C7-C8-C9 62° | 1.45

**COS(=O)(=O)OCC(C)=O**

1: C1-O2-S3-O4 -38°; O2-S3-O6-C7 74°; S3-O6-C7-C8 -99°; O6-C7-C8-C9 177° | 0.00
2: C1-O2-S3-O4 -175°; O2-S3-O6-C7 74°; S3-O6-C7-C8 94°; O6-C7-C8-C9 3° | 0.37
3: C1-O2-S3-O4 -175°; O2-S3-O6-C7 -148°; S3-O6-C7-C8 89°; O6-C7-C8-C9 -167° | 1.24
4: C1-O2-S3-O4 -44°; O2-S3-O6-C7 -172°; S3-O6-C7-C8 163°; O6-C7-C8-C9 172° | 2.67